# Enthalpies of isomers, computed (gas phase, 298.15 K)

## C6H16N4O2 (±0.2 kcal/mol)

isomer: ΔH relative to the lowest isomer listed (kcal/mol)
CO[C@]1(NN)CCC[C@H](NN)O1: 1.2
CO[C@]1(NN)CCC[C@@H](NN)O1: 0.0

## C4H6ClN3 (±0.4 kcal/mol)

CCc1n[nH]nc1Cl: 15.1
NCc1cc(Cl)n[nH]1: 10.1
NCc1c[nH]c(Cl)n1: 0.0

## C5H9NO2 (±0.18 kcal/mol)

COC(=O)/C=C\CN: 2.1
COC(=O)/C=C/CN: 0.0

## C12H12O2 (±0.2 kcal/mol)

C=C(/C=C\Cc1ccccc1)C(=O)O: 2.1
C=C(/C=C/Cc1ccccc1)C(=O)O: 0.0

## C11H14F3N3O3 (±0.9 kcal/mol)

FC(F)(F)O[C@H]1C[C@H]2[C@@H](C1)OC[C@@H]2OCc1c[nH]nn1: 27.1
Cc1nnc(C(=O)N[C@H]2CCC[C@@H](C(F)(F)F)OC2)o1: 0.0

## C4H9NO2 (±0.17 kcal/mol)

COC[C@H]1O[C@H]1N: 0.2
COC[C@H]1O[C@@H]1N: 0.0